## Reaction thermochemistry, calculated (gas phase, 298.15 K, ±0.03 eV)

reaction: ΔH (eV) | Gibbs energy of reaction (eV)
- SCOCOCS + ClCl (chlorine) → SCOC(Cl)OCS + Cl (hydrogen chloride): -1.377 | -1.347
- SCOCOCS + ClCl (chlorine) → SCOCOC(S)Cl + Cl (hydrogen chloride): -1.210 | -1.187
- C=CC1CCCC(C)N1 + O (water) → CC1CCCC(C(C)O)N1: -0.603 | -0.092
- C=CC1CCCC(C)N1 + [H][H] (hydrogen) → CCC1CCCC(C)N1: -1.310 | -0.931
- C=CC1CCCC(C)N1 + ClCl (chlorine) → C=CC1CC(Cl)CC(C)N1 + Cl (hydrogen chloride): -1.388 | -1.368
- C=CC1CCCC(C)N1 + Cl (hydrogen chloride) → CC1CCCC(CCCl)N1: -0.658 | -0.183
- FC(F)c1nn[nH]n1 + ClCl (chlorine) → FC(F)(Cl)c1nn[nH]n1 + Cl (hydrogen chloride): -1.164 | -1.124
- N#Cc1cocc1C#N + O[N+](=O)[O-] (nitric acid) → N#Cc1coc([N+](=O)[O-])c1C#N + O (water): -0.752 | -0.718
- N#Cc1cocc1C#N + ClCl (chlorine) → N#Cc1coc(Cl)c1C#N + Cl (hydrogen chloride): -1.068 | -1.068
- N#Cc1cocc1C#N + C (methane) → C#N (hydrogen cyanide) + Cc1cocc1C#N: 0.141 | 0.095
- N#Cc1cocc1C#N + O (water) → N#Cc1cocc1C(N)=O: -0.972 | -0.498
- C=CC#CC + O (water) → CC#CC(C)O: -0.358 | 0.113
- C=CC#CC + Cl (hydrogen chloride) → CC#CCCCl: -0.557 | -0.112
- C=CC#CC + [H][H] (hydrogen) → C=CC=CC: -1.770 | -1.344
- C=CC#CC + Cl (hydrogen chloride) → CC#CC(C)Cl: -0.536 | -0.083
- CCc1ccncc1S + ClCl (chlorine) → CC(Cl)c1ccncc1S + Cl (hydrogen chloride): -1.253 | -1.202
- CCc1ccncc1S + ClCl (chlorine) → CCc1ccnc(Cl)c1S + Cl (hydrogen chloride): -1.336 | -1.304
- CCc1ccncc1S + C (methane) → CC (ethane) + Cc1ccncc1S: 0.129 | 0.090
- CCc1ccncc1S + ClCl (chlorine) → Sc1cnccc1CCCl + Cl (hydrogen chloride): -1.221 | -1.193
- C=CCNC(=O)CCN + Cl (hydrogen chloride) → CC(Cl)CNC(=O)CCN: -0.822 | -0.358
- C=CCNC(=O)CCN + ClCl (chlorine) → C=CC(Cl)NC(=O)CCN + Cl (hydrogen chloride): -1.375 | -1.335
- C=CCNC(=O)CCN + C (methane) → C=CCNC(C)=O + CCN (ethylamine): 0.216 | 0.073
- C=CCNC(=O)CCN + BrBr (bromine) → NCCC(=O)NCC(Br)CBr: -1.344 | -0.820
- C=CC1CCC(Cl)C1 + Br (hydrogen bromide) → CC(Br)C1CCC(Cl)C1: -0.897 | -0.400
- C=CC1CCC(Cl)C1 + Cl (hydrogen chloride) → ClCCC1CCC(Cl)C1: -0.653 | -0.169
- C=CC1CCC(Cl)C1 + O (water) → C=CC1CCC(O)C1 + Cl (hydrogen chloride): 0.244 | 0.268
- C=CC1CCC(Cl)C1 + ClCl (chlorine) → C=CC1CC(Cl)C(Cl)C1 + Cl (hydrogen chloride): -1.335 | -1.296
- O=CCC(=O)C1CCC1 + [H][H] (hydrogen) → O=C(CCO)C1CCC1: -0.899 | -0.495
- O=CCC(=O)C1CCC1 + NO (hydroxylamine) → O=C(CC=NO)C1CCC1 + O (water): -0.592 | -0.511
- O=CCC(=O)C1CCC1 + O (water) → O=CCC(O)(O)C1CCC1: -0.343 | 0.194
- O=CCC(=O)C1CCC1 + ClCl (chlorine) → O=CCC(=O)C1CC(Cl)C1 + Cl (hydrogen chloride): -1.353 | -1.320
- COC(C)(O)C=O + CN (methylamine) → CN=CC(C)(O)OC + O (water): -0.306 | -0.246
- COC(C)(O)C=O + O (water) → COC(C)(O)C(O)O: -0.418 | 0.099
- COC(C)(O)C=O + ClCl (chlorine) → COC(O)(C=O)CCl + Cl (hydrogen chloride): -1.135 | -1.111
- COC(C)(O)C=O + NO (hydroxylamine) → COC(C)(O)C=NO + O (water): -0.552 | -0.491
- Cc1nnn(C)n1 + ClCl (chlorine) → Cc1nnn(CCl)n1 + Cl (hydrogen chloride): -1.064 | -1.036
- Cc1nnn(C)n1 + ClCl (chlorine) → Cn1nnc(CCl)n1 + Cl (hydrogen chloride): -1.055 | -1.023